Deprotonation enthalpies (computed, isolated molecules, 298.15 K, ±0.5 kcal/mol)

**NC(CO)CC=O**

ion formed	atom	deprotonation enthalpy (kcal/mol)
NC([CH-]C=O)CO	C	351.3
NC(C[O-])CC=O	O	364.6
[NH-]C(CO)CC=O	N	373.8

**C=CC=C(C(=O)O)C(=O)c1ccncc1**

ion formed	atom	deprotonation enthalpy (kcal/mol)
C=CC=C(C(=O)[O-])C(=O)c1ccncc1	O	329.2

**O=NOCCO**

ion formed	atom	deprotonation enthalpy (kcal/mol)
O=NOCC[O-]	O	366.5

**Nc1ccc(C(CF)C(=O)O)cc1**

ion formed	atom	deprotonation enthalpy (kcal/mol)
Nc1ccc(C(CF)C(=O)[O-])cc1	O	337.6
Nc1ccc([C-](CF)C(=O)O)cc1	C	347.6
[NH-]c1ccc(C(CF)C(=O)O)cc1	N	356.8

**C=CC(OCC=CCl)C(C)=O**

ion formed	atom	deprotonation enthalpy (kcal/mol)
C=C[C-](OCC=CCl)C(C)=O	C	346.4
C=CC(OCC=CCl)C([CH2-])=O	C	358.0